Isomers of C5H8N2 (computed, gas phase, 298.15 K, ±0.17 kcal/mol)

isomer: enthalpy above the lowest of these (kcal/mol)
- CC/N=C\CC#N: 4.1
- CC/N=C/CC#N: 0.0